**Calculated bond dissociation enthalpies (gas phase, 298.15 K, ±2 kJ/mol)**

**NC(=O)c1ccc(Cl)cc1**

{"bond": "C-N", "radicals_formed": "[NH2] (amino radical) + O=[C]c1ccc(Cl)cc1", "bond_dissociation_enthalpy_kj_per_mol": 410.7}
{"bond": "C-C", "radicals_formed": "N[C]=O + Clc1cc[c]cc1", "bond_dissociation_enthalpy_kj_per_mol": 422.3}
{"bond": "C-Cl", "radicals_formed": "NC(=O)c1cc[c]cc1 + [Cl] (chlorine atom)", "bond_dissociation_enthalpy_kj_per_mol": 405.5}
{"bond": "N-H", "radicals_formed": "[NH]C(=O)c1ccc(Cl)cc1 + [H] (hydrogen atom)", "bond_dissociation_enthalpy_kj_per_mol": 461.9}
{"bond": "C-H", "radicals_formed": "NC(=O)c1[c]cc(Cl)cc1 + [H] (hydrogen atom)", "bond_dissociation_enthalpy_kj_per_mol": 464.5}
{"bond": "C-H", "radicals_formed": "NC(=O)c1c[c]c(Cl)cc1 + [H] (hydrogen atom)", "bond_dissociation_enthalpy_kj_per_mol": 479.7}

**NC(=O)c1ccc(S)cc1**

{"bond": "C-N", "radicals_formed": "[NH2] (amino radical) + O=[C]c1ccc(S)cc1", "bond_dissociation_enthalpy_kj_per_mol": 409.2}
{"bond": "C-C", "radicals_formed": "N[C]=O + Sc1cc[c]cc1", "bond_dissociation_enthalpy_kj_per_mol": 424.5}
{"bond": "C-S", "radicals_formed": "NC(=O)c1cc[c]cc1 + [SH] (sulfanyl radical)", "bond_dissociation_enthalpy_kj_per_mol": 368.8}
{"bond": "N-H", "radicals_formed": "[NH]C(=O)c1ccc(S)cc1 + [H] (hydrogen atom)", "bond_dissociation_enthalpy_kj_per_mol": 461.0}
{"bond": "C-H", "radicals_formed": "NC(=O)c1[c]cc(S)cc1 + [H] (hydrogen atom)", "bond_dissociation_enthalpy_kj_per_mol": 463.9}
{"bond": "C-H", "radicals_formed": "NC(=O)c1c[c]c(S)cc1 + [H] (hydrogen atom)", "bond_dissociation_enthalpy_kj_per_mol": 472.7}
{"bond": "S-H", "radicals_formed": "NC(=O)c1ccc([S])cc1 + [H] (hydrogen atom)", "bond_dissociation_enthalpy_kj_per_mol": 340.4}